Computed electron affinities of radicals (isolated molecules, 298.15 K, ±2 kJ/mol)

| radical | anion | electron affinity (kJ/mol) |
| --- | --- | --- |
| O=C([S])C=CC(O)F | O=C([S-])C=CC(O)F | 341 |
| [O]C(F)C=CC(=O)S | O=C(S)C=CC([O-])F | 327 |
| CO[CH]C(=O)NCCO | CO[CH-]C(=O)NCCO | 151 |
| COCC(=O)[N]CCO | COCC(=O)[N-]CCO | 312 |
| COCC(=O)NCC[O] | COCC(=O)NCC[O-] | 241 |